# Electron affinities of radicals (computed, isolated molecules, 298.15 K, ±0.5 kcal/mol)

| radical | anion | electron affinity (kcal/mol) |
| --- | --- | --- |
| CCN(C([O])=O)C(C)(C)C | CCN(C(=O)[O-])C(C)(C)C | 74.8 |
| Cc1cccc(S(=O)(=O)[N]CS)c1 | Cc1cccc(S(=O)(=O)[N-]CS)c1 | 79.4 |
| Cc1cccc(S(=O)(=O)NC[S])c1 | Cc1cccc(S(=O)(=O)NC[S-])c1 | 67.6 |
| COc1ccc2c([NH])c[nH]c2c1 | COc1ccc2c([NH-])c[nH]c2c1 | 23.0 |
| COc1ccc2c(c1)[N]C=C2N | COc1ccc2c(N)c[n-]c2c1 | 41.1 |
| N#C[C]1CCCC1F | N#C[C-]1CCCC1F | 43.8 |